Computed tautomeric equilibria (gas phase, 298.15 K, ±0.3 kcal/mol)

{"tautomer_a": "CSCC(=O)NO", "tautomer_b": "CSCC(O)=NO", "delta_h_a_to_b_kcal_per_mol": 2.8, "delta_g_a_to_b_kcal_per_mol": 2.6}
{"tautomer_a": "CSCC(=O)NO", "tautomer_b": "CSCC(O)N=O", "delta_h_a_to_b_kcal_per_mol": 26.1, "delta_g_a_to_b_kcal_per_mol": 26.1}
{"tautomer_a": "CSCC(=O)NO", "tautomer_b": "CSC=C(O)NO", "delta_h_a_to_b_kcal_per_mol": 23.4, "delta_g_a_to_b_kcal_per_mol": 23.3}
{"tautomer_a": "CSCC(=O)NCBr", "tautomer_b": "CSC=C(O)NCBr", "delta_h_a_to_b_kcal_per_mol": 18.5, "delta_g_a_to_b_kcal_per_mol": 18.6}
{"tautomer_a": "CSCC(=O)NCBr", "tautomer_b": "CSCC(O)=NCBr", "delta_h_a_to_b_kcal_per_mol": 14.5, "delta_g_a_to_b_kcal_per_mol": 14.8}
{"tautomer_a": "O=CCC=NCCl", "tautomer_b": "O=CC=CNCCl", "delta_h_a_to_b_kcal_per_mol": -10.6, "delta_g_a_to_b_kcal_per_mol": -9.7}
{"tautomer_a": "O=CCC=NCCl", "tautomer_b": "OC=CC=NCCl", "delta_h_a_to_b_kcal_per_mol": -4.9, "delta_g_a_to_b_kcal_per_mol": -3.7}
{"tautomer_a": "COC(=O)C(C)N", "tautomer_b": "C=C(N)C(O)OC", "delta_h_a_to_b_kcal_per_mol": 22.8, "delta_g_a_to_b_kcal_per_mol": 23.4}
{"tautomer_a": "COC(=O)C(C)N", "tautomer_b": "COC(O)=C(C)N", "delta_h_a_to_b_kcal_per_mol": 25.5, "delta_g_a_to_b_kcal_per_mol": 25.3}
{"tautomer_a": "COC(=O)C(C)N", "tautomer_b": "COC(O)C(C)=N", "delta_h_a_to_b_kcal_per_mol": 20.6, "delta_g_a_to_b_kcal_per_mol": 20.8}
{"tautomer_a": "CC(=O)CCCS", "tautomer_b": "C=C(O)CCCS", "delta_h_a_to_b_kcal_per_mol": 11.9, "delta_g_a_to_b_kcal_per_mol": 12.8}
{"tautomer_a": "CC(=O)CCCS", "tautomer_b": "CC(O)=CCCS", "delta_h_a_to_b_kcal_per_mol": 10.2, "delta_g_a_to_b_kcal_per_mol": 11.0}
{"tautomer_a": "CCc1cnccn1", "tautomer_b": "CC=C1C=NC=CN1", "delta_h_a_to_b_kcal_per_mol": 19.9, "delta_g_a_to_b_kcal_per_mol": 19.4}